Calculated geometry and vibrations (isolated molecules, Å, at the energy minimum)

C=CNC[C@@]1(N(C)CO)NCC[C@@H]1OC, C10H21N3O2:

36
C10H21N3O2
H -2.5455 -0.8624 0.8082
H -0.5422 0.8461 -2.7273
H -1.5457 -2.0529 1.6506
H 1.7104 0.7414 0.3160
H 0.1461 -3.7478 -1.7237
O 0.0554 -2.4072 -0.1396
C 0.8078 1.0990 -0.1917
C 0.1863 -1.2196 -0.9048
N 0.3192 2.3666 0.3118
H -0.0684 2.2873 1.2412
H 1.7098 -3.3187 -0.9904
C 1.1187 3.4866 0.1241
C 0.4058 -0.2490 2.2561
H 0.8968 -1.9401 1.4584
C 1.2278 4.5237 0.9604
H -0.0681 -0.3890 3.2298
H 1.0662 1.2333 -1.2445
C -1.2537 0.1630 -2.2449
H -2.1862 0.2051 -2.8044
H 1.8160 5.3826 0.6823
H -1.6408 1.4516 -0.6714
N -1.4854 0.4648 -0.8402
H 1.2486 -1.0946 -1.1477
C 0.6534 -3.5150 -0.7857
H -0.1291 -1.5301 -3.0665
H 0.5670 -4.3629 -0.1128
C -0.2996 0.0381 -0.1013
C -1.8051 -0.9944 1.5898
H 1.6444 3.4915 -0.8239
H -1.4866 -1.9554 -2.0077
H 0.9927 0.6696 2.2969
O 1.3421 -1.2919 2.0205
N -0.6608 -0.1326 1.3001
H -2.2414 -0.6819 2.5378
H 0.7215 4.5383 1.9160
C -0.6772 -1.2432 -2.1714

Vibrational wavenumbers, cm⁻¹: 38, 50, 76, 90, 102, 122, 139, 179, 190, 196, 210, 231, 247, 292, 303, 314, 338, 399, 412, 446, 481, 514, 524, 547, 591, 618, 674, 706, 744, 754, 826, 864, 889, 902, 946, 956, 980, 994, 1001, 1030, 1034, 1061, 1073, 1104, 1123, 1130, 1154, 1164, 1175, 1185, 1189, 1217, 1228, 1236, 1246, 1264, 1288, 1312, 1323, 1334, 1342, 1346, 1359, 1374, 1385, 1408, 1432, 1446, 1466, 1477, 1482, 1490, 1499, 1503, 1509, 1514, 1519, 1526, 1538, 1551, 1698, 2970, 2992, 3008, 3009, 3027, 3036, 3059, 3064, 3074, 3077, 3091, 3096, 3121, 3144, 3155, 3160, 3164, 3260, 3520, 3560, 3696
Zero-point energy: 201.4 kcal/mol
Entropy at 298.15 K (vibrations below 60 cm^-1 counted as 60): 533.5 J/(mol K)
Rotational constants (GHz): 0.852, 0.438, 0.365

C=CNC[C@@]1(N(C)CO)NCC[C@H]1OC, C10H21N3O2:

36
C10H21N3O2
H -3.5036 -0.6023 1.5759
H 0.5037 2.6361 -0.1961
C 0.7237 -2.1501 -1.0583
H -2.3706 0.9466 -3.2250
H -0.3056 -2.5255 -1.0805
H 1.4013 -2.9916 -1.1863
H 0.7481 1.0839 -1.6921
C 0.2396 0.1495 -1.4353
N -0.8180 -0.5143 2.1647
H 1.2534 2.8623 1.3905
H 0.4532 -1.2937 -3.0607
H -0.0176 -0.0337 2.5499
C 0.9046 -1.0597 -2.0989
C -1.9208 -0.5955 2.9953
C 0.6053 2.2086 0.8112
H -3.9727 -0.7735 3.3570
H 1.9680 -0.8697 -2.2468
H 2.6875 0.7889 -0.6496
H -1.5775 -1.0235 0.2948
O -1.1263 0.2656 -1.7906
H -1.6114 0.6932 0.6128
H -0.8340 0.3198 -3.8518
C -3.2033 -0.6550 2.6115
C -1.0204 -0.2130 0.7668
H 2.8529 -0.9538 0.8200
O 3.3145 -0.1414 1.0731
H -0.3763 2.2163 1.2782
H -1.6668 -0.6492 4.0462
H -0.8798 1.8981 -3.0373
H 3.0034 1.8147 0.7561
H 0.7120 -1.9112 1.0043
N 1.1685 0.8652 0.8284
C -1.3016 0.8883 -3.0436
N 1.0355 -1.4263 0.1743
C 0.3554 -0.1193 0.0987
C 2.5759 0.8650 0.4433

Vibrational wavenumbers, cm⁻¹: 42, 64, 66, 95, 105, 125, 133, 175, 179, 206, 220, 233, 259, 274, 317, 338, 350, 394, 423, 457, 488, 543, 563, 585, 608, 661, 691, 700, 704, 811, 814, 852, 891, 930, 960, 983, 995, 1007, 1014, 1027, 1032, 1059, 1078, 1098, 1114, 1126, 1141, 1148, 1163, 1180, 1184, 1189, 1212, 1223, 1246, 1254, 1269, 1287, 1318, 1331, 1338, 1348, 1358, 1387, 1400, 1415, 1450, 1456, 1463, 1476, 1482, 1483, 1501, 1502, 1506, 1516, 1517, 1527, 1528, 1538, 1689, 2939, 2964, 2999, 3000, 3022, 3032, 3058, 3064, 3078, 3093, 3103, 3107, 3125, 3138, 3142, 3168, 3179, 3263, 3503, 3558, 3673
Zero-point energy: 201.6 kcal/mol
Entropy at 298.15 K (vibrations below 60 cm^-1 counted as 60): 530.8 J/(mol K)
Rotational constants (GHz): 0.637, 0.518, 0.399

C=CNN(CCOCO)c1oc(Cl)c(N)c1Cl, C9H13Cl2N3O3:

30
C9H13Cl2N3O3
O -0.2942 -0.6269 2.3492
Cl -0.0935 -1.9415 4.6124
C -1.3603 -1.3900 -0.5614
H 2.7431 -0.8345 4.9247
O -0.6143 -1.3676 -1.7765
C 1.7783 -0.4474 3.2022
N -0.2774 0.6600 0.4231
O -2.0771 0.0077 -2.9939
C 0.1658 2.0758 -1.3932
H 0.1250 3.1437 -3.1997
H 3.5684 0.1554 3.8682
H -2.1322 -0.0988 0.9616
C 0.5441 -0.9625 3.3880
N 2.9272 -0.6175 3.9581
C 0.3715 2.2158 -2.7100
H 0.8665 1.4468 -3.2896
H -0.8122 -2.0398 0.1197
H -2.0481 0.6478 -0.6337
H -2.3480 -1.8266 -0.7389
C 0.4297 0.1389 1.4957
Cl 3.0080 1.1940 1.3446
H -2.1672 -1.9803 -2.9722
C -1.5305 -0.0098 0.0591
H 0.7788 0.1631 -1.2162
N 0.5736 0.9798 -0.6507
H -1.4301 0.7241 -3.0360
H -0.3049 2.8490 -0.8010
C -1.3961 -1.2091 -2.9333
C 1.7032 0.2785 1.9607
H -0.6970 -1.3281 -3.7608

Vibrational wavenumbers, cm⁻¹: 8, 40, 58, 83, 101, 104, 112, 140, 164, 180, 187, 208, 232, 241, 264, 272, 308, 327, 352, 386, 392, 415, 459, 517, 563, 595, 613, 617, 629, 653, 664, 700, 722, 770, 816, 834, 848, 917, 942, 1011, 1015, 1021, 1067, 1085, 1107, 1136, 1153, 1175, 1183, 1204, 1224, 1275, 1279, 1289, 1311, 1338, 1385, 1396, 1410, 1416, 1430, 1453, 1463, 1488, 1496, 1527, 1533, 1644, 1661, 1691, 1713, 3023, 3042, 3089, 3101, 3104, 3148, 3150, 3195, 3258, 3491, 3548, 3651, 3714
Zero-point energy: 145.1 kcal/mol
Entropy at 298.15 K (vibrations below 60 cm^-1 counted as 60): 570.7 J/(mol K)
Rotational constants (GHz): 0.585, 0.237, 0.183

C=CNN(c1ccc(CNc2ccccc2)nc1)C(F)(F)F, C15H15F3N4:

37
C15H15F3N4
H -2.2311 3.4547 -4.6716
C 0.2240 -1.5721 0.0488
H -0.4042 2.1637 -1.0215
F 0.0427 -4.2036 1.1621
C 1.3540 0.5422 0.0265
C -1.4326 2.8301 -2.7773
N 1.1850 0.7006 1.3455
C 0.0565 -1.4148 1.4174
C -0.3229 2.3578 -2.0810
H 1.8734 2.2185 -4.6577
C -0.1646 2.8663 -4.8090
H -2.4828 -1.7840 2.7581
C 0.5624 -0.2597 2.0178
H 3.1427 1.6014 -0.3857
H 0.4377 -0.1151 3.0833
C -0.9832 -3.6057 1.7551
C -1.3663 3.0875 -4.1391
N 2.0036 1.6207 -2.1040
H 0.5503 -2.7947 4.5637
H -2.2779 -1.6805 5.0463
H 1.0400 -0.6506 -1.7196
N -0.5976 -2.3512 2.2730
H -0.1563 -2.4350 -0.4749
H 1.7141 2.6115 -0.2541
C 0.9449 2.3930 -4.1283
C 2.0904 1.6679 -0.6624
C 0.8812 2.1325 -2.7530
F -1.4359 -4.3874 2.7228
H -0.3164 -2.5392 6.1866
C -0.3216 -2.4721 5.1114
C -1.4045 -2.0012 4.4949
H -2.3556 2.9970 -2.2395
C 0.8940 -0.5755 -0.6524
F -1.9758 -3.5227 0.8387
H -0.0910 3.0633 -5.8694
N -1.5420 -1.7746 3.1234
H 2.8654 1.8312 -2.5752

Vibrational wavenumbers, cm⁻¹: 13, 22, 41, 48, 55, 78, 82, 110, 143, 169, 184, 229, 240, 242, 286, 326, 347, 364, 389, 415, 417, 441, 446, 473, 499, 520, 532, 539, 581, 602, 625, 628, 636, 690, 698, 704, 724, 741, 763, 785, 807, 833, 841, 853, 854, 892, 946, 956, 975, 983, 987, 992, 1006, 1011, 1021, 1044, 1050, 1081, 1102, 1128, 1149, 1163, 1171, 1203, 1219, 1232, 1260, 1268, 1280, 1300, 1311, 1312, 1332, 1352, 1353, 1361, 1389, 1442, 1447, 1465, 1484, 1514, 1526, 1532, 1545, 1624, 1638, 1648, 1657, 1705, 3013, 3086, 3165, 3175, 3180, 3183, 3192, 3195, 3203, 3210, 3211, 3228, 3275, 3560, 3627
Zero-point energy: 179.5 kcal/mol
Entropy at 298.15 K (vibrations below 60 cm^-1 counted as 60): 602.3 J/(mol K)
Rotational constants (GHz): 0.610, 0.121, 0.116

C=CNN[C@@]12CCS[C@@](NC(C)=O)(C(=O)C=O)[C@@]1(O)NC2, C12H18N4O4S:

39
C12H18N4O4S
H 2.2490 -1.4732 -1.9822
H 0.7146 -4.8953 1.7878
N 1.7766 0.5470 -1.3078
H -2.0548 -1.5024 0.2615
O 1.4427 0.9793 1.7682
H 2.2181 1.3115 -1.8028
C 0.3471 0.7113 -1.1077
H 2.0080 -5.5038 0.6078
H -1.1937 -2.3398 -1.8431
C -0.5428 3.3913 1.3099
H -3.1832 -0.9804 -0.9928
H -0.3730 0.5107 3.5451
O -0.1619 1.4353 -2.2167
O -1.1598 -0.9935 2.4511
H -1.1221 1.4946 -2.0936
C 0.2963 0.7254 1.4837
C -0.4009 4.8852 1.2227
C -0.3101 1.2574 0.1692
O -0.9123 2.8194 2.3229
S -2.1171 0.8678 -0.0647
H -0.0220 3.1543 -0.6771
H -1.3753 -0.7719 -2.6413
H -0.3021 -2.7414 1.2268
H 1.5108 -1.2097 0.2970
C 1.1163 -3.6725 0.1139
C 1.4981 -0.6937 -2.0972
H -0.2499 5.2366 0.2048
C 0.2150 -0.8229 -1.2374
N 0.1400 -2.6938 0.3175
H 1.2897 -0.5044 -3.1503
C -2.1660 -0.8748 -0.6162
N -0.1934 2.6889 0.1982
H 1.7037 -3.5250 -0.7839
N 0.5281 -1.3563 0.0891
C -1.1485 -1.2617 -1.6944
H 0.4535 5.1792 1.8296
C -0.5225 0.0224 2.5713
H -1.2896 5.3457 1.6446
C 1.2934 -4.7467 0.8866

Vibrational wavenumbers, cm⁻¹: 38, 44, 51, 68, 83, 102, 106, 120, 131, 144, 165, 182, 192, 210, 227, 249, 285, 293, 312, 320, 330, 351, 364, 386, 395, 425, 460, 471, 475, 501, 504, 533, 569, 616, 620, 641, 664, 667, 703, 706, 751, 780, 800, 839, 849, 860, 878, 918, 947, 954, 972, 980, 990, 997, 999, 1003, 1027, 1060, 1062, 1075, 1112, 1121, 1133, 1159, 1188, 1194, 1224, 1236, 1246, 1249, 1278, 1294, 1325, 1328, 1331, 1370, 1376, 1391, 1394, 1407, 1422, 1476, 1478, 1481, 1491, 1498, 1510, 1518, 1524, 1689, 1731, 1741, 1771, 3000, 3054, 3060, 3064, 3075, 3114, 3118, 3142, 3158, 3158, 3158, 3176, 3261, 3480, 3524, 3536, 3623, 3654
Zero-point energy: 195.1 kcal/mol
Entropy at 298.15 K (vibrations below 60 cm^-1 counted as 60): 623.7 J/(mol K)
Rotational constants (GHz): 0.491, 0.251, 0.224

C=CNN[C@@]12CCS[C@](NC(C)=O)(C(=O)C=O)[C@@]1(O)NC2, C12H18N4O4S:

39
C12H18N4O4S
H -0.7729 -1.1898 -3.3166
H -2.7169 0.3812 -1.1406
H -0.0816 -3.4783 1.1343
H -0.9951 -2.8744 -1.6423
H -1.9158 -3.0587 -0.1537
H -0.8013 2.9005 -3.5650
H 1.8920 2.9216 -0.6866
C 1.4225 1.9937 1.2169
H 0.5702 -0.8699 -1.5737
S 1.5546 -1.8468 0.4939
N -0.9661 -0.3829 -2.7433
H -1.2604 1.3424 0.4057
N -0.3192 -0.3853 -1.4895
O 0.3442 -0.5718 3.6160
C -1.0441 -2.5786 -0.5930
C -0.7995 -0.5789 0.9478
O -1.3351 -1.5257 1.8242
C 1.0992 -0.3221 2.7026
N -1.7429 0.5540 0.8251
N 1.1875 0.8330 0.5576
H -0.4200 2.1760 -1.9001
H -3.2505 -0.7795 0.1141
C -2.4132 -0.2146 -0.2848
H -1.1640 -1.1957 2.7180
C 1.7051 3.1899 0.3503
C -0.7045 2.0346 -2.9311
C 0.2088 -3.0615 0.1776
H 2.7389 0.1544 4.0785
C 0.6958 -0.3521 1.2217
H 2.5645 3.7155 0.7568
C -0.9612 0.8239 -3.4345
O 3.4596 -0.2409 2.2193
H 0.7510 -3.8254 -0.3801
H 0.8483 3.8606 0.3992
C -1.1420 -1.0683 -0.4778
H -1.2616 0.7083 -4.4680
C 2.5741 -0.1054 3.0223
O 1.4083 2.0623 2.4401
H 1.0432 0.8547 -0.4414

Vibrational wavenumbers, cm⁻¹: 33, 46, 58, 64, 82, 93, 114, 132, 143, 155, 175, 180, 206, 224, 236, 239, 245, 263, 292, 321, 327, 364, 371, 384, 412, 428, 463, 490, 510, 515, 531, 557, 578, 607, 624, 641, 644, 663, 680, 704, 729, 748, 806, 824, 828, 848, 869, 912, 933, 963, 977, 988, 991, 994, 1001, 1008, 1023, 1049, 1062, 1068, 1089, 1119, 1154, 1160, 1176, 1202, 1231, 1236, 1244, 1263, 1290, 1296, 1319, 1327, 1330, 1346, 1369, 1372, 1410, 1437, 1445, 1462, 1463, 1477, 1494, 1496, 1502, 1546, 1548, 1699, 1716, 1748, 1779, 2998, 3048, 3056, 3071, 3095, 3114, 3137, 3158, 3160, 3162, 3173, 3186, 3271, 3450, 3504, 3558, 3560, 3689
Zero-point energy: 195.2 kcal/mol
Entropy at 298.15 K (vibrations below 60 cm^-1 counted as 60): 622.1 J/(mol K)
Rotational constants (GHz): 0.422, 0.286, 0.229